**Bond dissociation enthalpy by substituent, calculated (isolated molecules, 298.15 K, machine-learned potential, ±0.02 eV)**

substituent: molecule, product, bond dissociation enthalpy (eV)
- chloro: ClCCCCc1ccccc1, ClC[CH]CCc1ccccc1 + [H], 4.271
- nitro: O=[N+]([O-])CCCCc1ccccc1, O=[N+]([O-])C[CH]CCc1ccccc1 + [H], 4.328
- carbamoyl: NC(=O)CCCCc1ccccc1, NC(=O)C[CH]CCc1ccccc1 + [H], 4.247
- ethyl: CCCCCCc1ccccc1, CCC[CH]CCc1ccccc1 + [H], 4.289
- methylthio: CSCCCCc1ccccc1, CSC[CH]CCc1ccccc1 + [H], 4.185
- mercapto: SCCCCc1ccccc1, SC[CH]CCc1ccccc1 + [H], 4.240
- amino: NCCCCc1ccccc1, NC[CH]CCc1ccccc1 + [H], 4.312
- acetoxy: CC(=O)OCCCCc1ccccc1, CC(=O)OC[CH]CCc1ccccc1 + [H], 4.242
- tert-butyl: CC(C)(C)CCCCc1ccccc1, CC(C)(C)C[CH]CCc1ccccc1 + [H], 4.265
- vinyl: C=CCCCCc1ccccc1, C=CC[CH]CCc1ccccc1 + [H], 4.307
- carboxy: O=C(O)CCCCc1ccccc1, O=C(O)C[CH]CCc1ccccc1 + [H], 4.318
- ethynyl: C#CCCCCc1ccccc1, C#CC[CH]CCc1ccccc1 + [H], 4.319
- cyclopropyl: c1ccc(CCCCC2CC2)cc1, [CH](CCc1ccccc1)CC1CC1 + [H], 4.253
- methoxycarbonyl: COC(=O)CCCCc1ccccc1, COC(=O)C[CH]CCc1ccccc1 + [H], 4.314
- formyl: O=CCCCCc1ccccc1, O=CC[CH]CCc1ccccc1 + [H], 4.310
- hydroxymethyl: OCCCCCc1ccccc1, OCC[CH]CCc1ccccc1 + [H], 4.260
- hydroxy: OCCCCc1ccccc1, OC[CH]CCc1ccccc1 + [H], 4.322
- aminomethyl: NCCCCCc1ccccc1, NCC[CH]CCc1ccccc1 + [H], 4.295
- dimethylamino: CN(C)CCCCc1ccccc1, CN(C)C[CH]CCc1ccccc1 + [H], 4.250
- bromo: BrCCCCc1ccccc1, BrC[CH]CCc1ccccc1 + [H], 4.179
- methoxy: COCCCCc1ccccc1, COC[CH]CCc1ccccc1 + [H], 4.343
- benzyl: c1ccc(CCCCCc2ccccc2)cc1, [CH](CCc1ccccc1)CCc1ccccc1 + [H], 4.223
- fluoro: FCCCCc1ccccc1, FC[CH]CCc1ccccc1 + [H], 4.332
- acetamido: CC(=O)NCCCCc1ccccc1, CC(=O)NC[CH]CCc1ccccc1 + [H], 4.213
- acetyl: CC(=O)CCCCc1ccccc1, CC(=O)C[CH]CCc1ccccc1 + [H], 4.234
- cyano: N#CCCCCc1ccccc1, N#CC[CH]CCc1ccccc1 + [H], 4.304
- methylsulfonyl: CS(=O)(=O)CCCCc1ccccc1, CS(=O)(=O)C[CH]CCc1ccccc1 + [H], 4.132
- trifluoromethyl: FC(F)(F)CCCCc1ccccc1, FC(F)(F)C[CH]CCc1ccccc1 + [H], 4.297
- phenyl: c1ccc(CCCCc2ccccc2)cc1, [CH](CCc1ccccc1)Cc1ccccc1 + [H], 4.249
- H: CCCCc1ccccc1, C[CH]CCc1ccccc1 + [H], 4.283
- isopropyl: CC(C)CCCCc1ccccc1, CC(C)C[CH]CCc1ccccc1 + [H], 4.224

- carboxy: O=C(O)CSCC1CC1, O=C(O)C[S] + [CH2]C1CC1, 3.202
- methoxy: COCSCC1CC1, COC[S] + [CH2]C1CC1, 3.130
- acetyl: CC(=O)CSCC1CC1, CC(=O)C[S] + [CH2]C1CC1, 3.200
- tert-butyl: CC(C)(C)CSCC1CC1, CC(C)(C)C[S] + [CH2]C1CC1, 3.026
- methyl: CCSCC1CC1, CC[S] + [CH2]C1CC1, 3.072
- amino: NCSCC1CC1, NC[S] + [CH2]C1CC1, 3.085
- trifluoromethyl: FC(F)(F)CSCC1CC1, FC(F)(F)C[S] + [CH2]C1CC1, 3.155
- isopropyl: CC(C)CSCC1CC1, CC(C)C[S] + [CH2]C1CC1, 3.075
- cyano: N#CCSCC1CC1, N#CC[S] + [CH2]C1CC1, 3.247
- methylthio: CSCSCC1CC1, CSC[S] + [CH2]C1CC1, 3.142
- mercapto: SCSCC1CC1, [S]CS + [CH2]C1CC1, 3.147
- nitro: O=[N+]([O-])CSCC1CC1, O=[N+]([O-])C[S] + [CH2]C1CC1, 3.235
- methoxycarbonyl: COC(=O)CSCC1CC1, COC(=O)C[S] + [CH2]C1CC1, 3.153
- acetoxy: CC(=O)OCSCC1CC1, CC(=O)OC[S] + [CH2]C1CC1, 3.076
- hydroxymethyl: OCCSCC1CC1, OCC[S] + [CH2]C1CC1, 3.102
- aminomethyl: NCCSCC1CC1, NCC[S] + [CH2]C1CC1, 3.057
- ethyl: CCCSCC1CC1, CCC[S] + [CH2]C1CC1, 3.073
- dimethylamino: CN(C)CSCC1CC1, CN(C)C[S] + [CH2]C1CC1, 3.071
- hydroxy: OCSCC1CC1, OC[S] + [CH2]C1CC1, 3.138
- propargyl: C#CCCSCC1CC1, C#CCC[S] + [CH2]C1CC1, 3.096
- carbamoyl: NC(=O)CSCC1CC1, NC(=O)C[S] + [CH2]C1CC1, 3.166
- cyclopropyl: C1CC1CSCC1CC1, [CH2]C1CC1 + [S]CC1CC1, 3.069
- fluoro: FCSCC1CC1, FC[S] + [CH2]C1CC1, 3.116
- ethynyl: C#CCSCC1CC1, C#CC[S] + [CH2]C1CC1, 3.190
- vinyl: C=CCSCC1CC1, C=CC[S] + [CH2]C1CC1, 3.139
- phenyl: c1ccc(CSCC2CC2)cc1, [S]Cc1ccccc1 + [CH2]C1CC1, 3.164
- benzyl: c1ccc(CCSCC2CC2)cc1, [S]CCc1ccccc1 + [CH2]C1CC1, 3.118
- H: CSCC1CC1, C[S] + [CH2]C1CC1, 3.044
- formyl: O=CCSCC1CC1, O=CC[S] + [CH2]C1CC1, 3.190
- chloro: ClCSCC1CC1, [S]CCl + [CH2]C1CC1, 3.197
- bromo: BrCSCC1CC1, [S]CBr + [CH2]C1CC1, 3.214
- 4-chlorophenyl: Clc1ccc(CSCC2CC2)cc1, [S]Cc1ccc(Cl)cc1 + [CH2]C1CC1, 3.174
- acetamido: CC(=O)NCSCC1CC1, CC(=O)NC[S] + [CH2]C1CC1, 3.184
- methylsulfonyl: CS(=O)(=O)CSCC1CC1, CS(=O)(=O)C[S] + [CH2]C1CC1, 3.276

- carboxymethyl: CC(C=O)CCC(=O)O, CC([C]=O)CCC(=O)O + [H], 3.842
- fluoro: CC(C=O)CF, CC([C]=O)CF + [H], 3.890
- bromo: CC(C=O)CBr, CC([C]=O)CBr + [H], 3.881
- H: CC(C)C=O, CC(C)[C]=O + [H], 3.869
- vinyl: C=CCC(C)C=O, C=CCC(C)[C]=O + [H], 3.867
- carbamoyl: CC(C=O)CC(N)=O, CC([C]=O)CC(N)=O + [H], 3.920
- cyanomethyl: CC(C=O)CCC#N, CC([C]=O)CCC#N + [H], 3.905
- hydroxymethyl: CC(C=O)CCO, CC([C]=O)CCO + [H], 3.882
- nitro: CC(C=O)C[N+](=O)[O-], CC([C]=O)C[N+](=O)[O-] + [H], 3.916
- 2-oxopropyl: CC(=O)CCC(C)C=O, CC(=O)CCC(C)[C]=O + [H], 3.871
- fluoromethyl: CC(C=O)CCF, CC([C]=O)CCF + [H], 3.886
- methoxymethyl: COCCC(C)C=O, COCCC(C)[C]=O + [H], 3.871
- silyl: CC(C=O)C[SiH3], CC([C]=O)C[SiH3] + [H], 3.868
- hydroxy: CC(C=O)CO, CC([C]=O)CO + [H], 3.890
- 4-cyanophenyl: CC(C=O)Cc1ccc(C#N)cc1, CC([C]=O)Cc1ccc(C#N)cc1 + [H], 3.878
- methylthio: CSCC(C)C=O, CSCC(C)[C]=O + [H], 3.861
- acetyl: CC(=O)CC(C)C=O, CC(=O)CC(C)[C]=O + [H], 3.912